Acidities of N#CCc1cncs1, calculated (isolated molecules, 298.15 K, ±1.9 kJ/mol):

| ion formed | atom | deprotonation enthalpy (kJ/mol) |
| --- | --- | --- |
| N#C[CH-]c1cncs1 | C | 1444 |